## Computed dissociation curves (isolated molecules, molecules kept rigid in the shapes that they have in contact, zero with the same shapes far apart, ±0.4 kJ/mol)

### C=C(O)CCO and CSC (dimethyl sulfide), H···S

distance (Å)  energy (kJ/mol)
2.03          -13
2.23          -26
2.43          -28
2.63          -27
2.83          -23
3.13          -18
3.43          -13
3.93          -8
4.43          -5
5.43          -2
6.43          -1
8.43          0

### C#C[C@@H](F)Cl and O (water), H···O

distance (Å)  energy (kJ/mol)
1.74          -5
1.94          -14
2.14          -16
2.34          -15
2.54          -13
2.84          -10
3.14          -8
3.64          -5
4.14          -3
5.14          -2
6.14          -1
8.14          0

### CCO (ethanol) and c1ccncc1 (pyridine), H···N

distance (Å)  energy (kJ/mol)
1.53          -12
1.73          -28
1.93          -32
2.13          -30
2.33          -26
2.63          -20
2.93          -15
3.43          -9
3.93          -6
4.93          -2
5.93          -1
7.93          -1

### NCC(=O)NO and CSC (dimethyl sulfide), C···S

distance (Å)  energy (kJ/mol)
3.18          -19
3.38          -30
3.58          -32
3.78          -31
3.98          -28
4.28          -22
4.58          -17
5.08          -11
5.58          -7
6.58          -3
7.58          -2
9.58          -1

### N#CN1CC1 and COC (dimethyl ether), C···O

distance (Å)  energy (kJ/mol)
2.83          -12
3.03          -23
3.23          -25
3.43          -23
3.63          -21
3.93          -16
4.23          -12
4.73          -7
5.23          -5
6.23          -2
7.23          -1
9.23          0

### Oc1ccccc1 (phenol) and NN (hydrazine), H···N

distance (Å)  energy (kJ/mol)
1.45          -12
1.65          -36
1.85          -41
2.05          -38
2.25          -33
2.55          -25
2.85          -18
3.35          -11
3.85          -6
4.85          -3
5.85          -1
7.85          -1